Bond strengths, calculated (gas phase, 298.15 K, ±0.5 kcal/mol)

**Cc1ccc2ccc(S)cc2n1**

bond: radicals formed, bond dissociation enthalpy (kcal/mol)
C-C: methyl radical ([CH3]) + Sc1ccc2cc[c]nc2c1, 99.2
C-S: Cc1ccc2cc[c]cc2n1 + sulfanyl radical ([SH]), 88.1
C-H: [CH2]c1ccc2ccc(S)cc2n1 + hydrogen atom ([H]), 90.8
C-H: Cc1[c]cc2ccc(S)cc2n1 + hydrogen atom ([H]), 112.9
C-H: Cc1c[c]c2ccc(S)cc2n1 + hydrogen atom ([H]), 112.3
C-H: Cc1ccc2[c]cc(S)cc2n1 + hydrogen atom ([H]), 112.8
C-H: Cc1ccc2c[c]c(S)cc2n1 + hydrogen atom ([H]), 113.4
S-H: Cc1ccc2ccc([S])cc2n1 + hydrogen atom ([H]), 80.8
C-H: Cc1ccc2ccc(S)[c]c2n1 + hydrogen atom ([H]), 115.0

**CCC(C=O)Oc1ccccc1**

C-C: methyl radical ([CH3]) + [CH2]C(C=O)Oc1ccccc1, 90.7
C-C: ethyl radical ([CH2]C) + O=C[CH]Oc1ccccc1, 76.2
C-C: CC[CH]Oc1ccccc1 + formyl radical ([CH]=O), 79.3
C-O: CC[CH]C=O + phenoxy radical ([O]c1ccccc1), 57.4
C-O: CCC([O])C=O + phenyl radical ([c]1ccccc1), 102.0
C-H: [CH2]CC(C=O)Oc1ccccc1 + hydrogen atom ([H]), 102.0
C-H: C[CH]C(C=O)Oc1ccccc1 + hydrogen atom ([H]), 98.8
C-H: CC[C](C=O)Oc1ccccc1 + hydrogen atom ([H]), 84.5
C-H: CCC([C]=O)Oc1ccccc1 + hydrogen atom ([H]), 89.9
C-H: CCC(C=O)Oc1[c]cccc1 + hydrogen atom ([H]), 112.4
C-H: CCC(C=O)Oc1c[c]ccc1 + hydrogen atom ([H]), 112.7
C-H: CCC(C=O)Oc1cc[c]cc1 + hydrogen atom ([H]), 113.8

**C=Cc1cccc(-c2ccccc2)n1**

C-C: vinyl radical ([CH]=C) + [c]1cccc(-c2ccccc2)n1, 112.2
C-C: C=Cc1ccc[c]n1 + phenyl radical ([c]1ccccc1), 113.7
C-H: [CH]=Cc1cccc(-c2ccccc2)n1 + hydrogen atom ([H]), 111.4
C-H: C=[C]c1cccc(-c2ccccc2)n1 + hydrogen atom ([H]), 106.3
C-H: C=Cc1[c]ccc(-c2ccccc2)n1 + hydrogen atom ([H]), 113.3
C-H: C=Cc1c[c]cc(-c2ccccc2)n1 + hydrogen atom ([H]), 112.0
C-H: C=Cc1cc[c]c(-c2ccccc2)n1 + hydrogen atom ([H]), 112.1
C-H: C=Cc1cccc(-c2[c]cccc2)n1 + hydrogen atom ([H]), 111.4
C-H: C=Cc1cccc(-c2c[c]ccc2)n1 + hydrogen atom ([H]), 112.5
C-H: C=Cc1cccc(-c2cc[c]cc2)n1 + hydrogen atom ([H]), 112.9

**C=Cc1cc([N+](=O)[O-])on1**

C-C: vinyl radical ([CH]=C) + O=[N+]([O-])c1c[c]no1, 123.0
C-H: [CH]=Cc1cc([N+](=O)[O-])on1 + hydrogen atom ([H]), 111.8
C-H: C=[C]c1cc([N+](=O)[O-])on1 + hydrogen atom ([H]), 108.8
C-H: C=Cc1[c]c([N+](=O)[O-])on1 + hydrogen atom ([H]), 122.7
C-N: C=Cc1c[c]on1 + O=[N+][O-], 69.9

**NCN1CCN(Cc2ccccc2)CC1**

C-N: amino radical ([NH2]) + [CH2]N1CCN(Cc2ccccc2)CC1, 80.3
C-N: [CH2]N + c1ccc(CN2CC[N]CC2)cc1, 76.8
C-N: NCN1CC[N]CC1 + benzyl radical ([CH2]c1ccccc1), 69.8
C-C: [CH2]N1CCN(CN)CC1 + phenyl radical ([c]1ccccc1), 95.3
N-H: [NH]CN1CCN(Cc2ccccc2)CC1 + hydrogen atom ([H]), 100.8
C-H: N[CH]N1CCN(Cc2ccccc2)CC1 + hydrogen atom ([H]), 92.0
C-H: NCN1[CH]CN(Cc2ccccc2)CC1 + hydrogen atom ([H]), 93.4
C-H: NCN1C[CH]N(Cc2ccccc2)CC1 + hydrogen atom ([H]), 93.8
C-H: NCN1CCN([CH]c2ccccc2)CC1 + hydrogen atom ([H]), 84.5
C-H: NCN1CCN(Cc2[c]cccc2)CC1 + hydrogen atom ([H]), 112.5
C-H: NCN1CCN(Cc2c[c]ccc2)CC1 + hydrogen atom ([H]), 112.4
C-H: NCN1CCN(Cc2cc[c]cc2)CC1 + hydrogen atom ([H]), 112.7

**C=COC(C#CC)C=CO**

C-O: vinyl radical ([CH]=C) + CC#CC([O])C=CO, 100.2
C-O: C=C[O] + CC#C[CH]C=CO, 42.9
C-C: C=CO[CH]C=CO + [C]#CC, 103.9
C-C: [C]#CC(C=CO)OC=C + methyl radical ([CH3]), 125.8
C-C: C=CO[CH]C#CC + [CH]=CO, 90.5
C-O: [CH]=CC(C#CC)OC=C + hydroxyl radical ([OH]), 111.4
C-H: [CH]=COC(C#CC)C=CO + hydrogen atom ([H]), 113.1
C-H: C=[C]OC(C#CC)C=CO + hydrogen atom ([H]), 110.7
C-H: C=CO[C](C#CC)C=CO + hydrogen atom ([H]), 73.5
C-H: [CH2]C#CC(C=CO)OC=C + hydrogen atom ([H]), 91.2
C-H: C=COC([C]=CO)C#CC + hydrogen atom ([H]), 113.8
C-H: C=COC(C#CC)C=[C]O + hydrogen atom ([H]), 111.0
O-H: C=COC(C#CC)C=C[O] + hydrogen atom ([H]), 85.5

**C1CC1C1NC1C1CO1**

C-C: [CH]1CC1 + [CH]1NC1C1CO1, 106.9
C-C: [CH]1NC1C1CC1 + [CH]1CO1, 104.1
C-H: [CH]1CC1C1NC1C1CO1 + hydrogen atom ([H]), 109.9
C-H: C1C[C]1C1NC1C1CO1 + hydrogen atom ([H]), 106.1
C-H: C1CC1[C]1NC1C1CO1 + hydrogen atom ([H]), 104.1
N-H: C1CC1C1[N]C1C1CO1 + hydrogen atom ([H]), 98.1
C-H: C1OC1[C]1NC1C1CC1 + hydrogen atom ([H]), 103.1
C-H: C1O[C]1C1NC1C1CC1 + hydrogen atom ([H]), 103.9
C-H: [CH]1OC1C1NC1C1CC1 + hydrogen atom ([H]), 105.5

**CN(C)CNC(=O)OCN**

C-N: methyl radical ([CH3]) + C[N]CNC(=O)OCN, 79.7
C-N: C[N]C + [CH2]NC(=O)OCN, 74.4
C-N: [CH2]N(C)C + [NH]C(=O)OCN, 89.4
C-N: CN(C)C[NH] + NCO[C]=O, 101.0
C-O: CN(C)CN[C]=O + NC[O], 98.2
C-O: CN(C)CNC([O])=O + [CH2]N, 86.9
C-N: [CH2]OC(=O)NCN(C)C + amino radical ([NH2]), 90.3
C-H: [CH2]N(C)CNC(=O)OCN + hydrogen atom ([H]), 92.0
C-H: CN(C)[CH]NC(=O)OCN + hydrogen atom ([H]), 94.1
N-H: CN(C)C[N]C(=O)OCN + hydrogen atom ([H]), 107.6
C-H: CN(C)CNC(=O)O[CH]N + hydrogen atom ([H]), 97.6
N-H: CN(C)CNC(=O)OC[NH] + hydrogen atom ([H]), 103.1